# Calculated conformers (isolated molecules, atoms numbered as in the SMILES, hydrogens last, ±0.1 kcal/mol)

## COC(=O)[C@H](O[C@@H]1CCC[C@]1(NN)C(=O)O)c1cnc(C)cn1

conformer,shape,relative energy (kcal/mol)
1,C1-O2-C3-O4 4°; O2-C3-C5-O6 -169°; C3-C5-O6-C7 -75°; C5-O6-C7-C8 -96°; C10-C11-N12-N13 52°; hydrogen bond N13-H···O4 2.24 Å,0.00
2,C1-O2-C3-O4 0°; O2-C3-C5-O6 59°; C3-C5-O6-C7 73°; C5-O6-C7-C8 -81°; C10-C11-N12-N13 -69°,2.08
3,C1-O2-C3-O4 2°; O2-C3-C5-O6 -163°; C3-C5-O6-C7 165°; C5-O6-C7-C8 -78°; C10-C11-N12-N13 -62°; hydrogen bond N13-H···O15 2.17 Å; hydrogen bond O16-H···O6 2.28 Å; hydrogen bond O16-H···N23 1.86 Å,2.15
4,C1-O2-C3-O4 7°; O2-C3-C5-O6 -152°; C3-C5-O6-C7 93°; C5-O6-C7-C8 -69°; C10-C11-N12-N13 -66°,2.95
5,C1-O2-C3-O4 2°; O2-C3-C5-O6 -161°; C3-C5-O6-C7 161°; C5-O6-C7-C8 -116°; C10-C11-N12-N13 -70°,2.96

## COC(=O)[C@H](O[C@@H]1CCC[C@@]1(NN)C(=O)O)c1cnc(C)cn1

conformer,shape,relative energy (kcal/mol)
1,C1-O2-C3-O4 -2°; O2-C3-C5-O6 -82°; C3-C5-O6-C7 150°; C5-O6-C7-C8 -80°; C10-C11-N12-N13 -170°,0.00
2,C1-O2-C3-O4 4°; O2-C3-C5-O6 -174°; C3-C5-O6-C7 100°; C5-O6-C7-C8 -66°; C10-C11-N12-N13 -168°,0.36
3,C1-O2-C3-O4 1°; O2-C3-C5-O6 179°; C3-C5-O6-C7 159°; C5-O6-C7-C8 -151°; C10-C11-N12-N13 67°; hydrogen bond N13-H···O15 2.16 Å,2.40
4,C1-O2-C3-O4 -2°; O2-C3-C5-O6 -81°; C3-C5-O6-C7 155°; C5-O6-C7-C8 -80°; C10-C11-N12-N13 180°,2.93
5,C1-O2-C3-O4 3°; O2-C3-C5-O6 -130°; C3-C5-O6-C7 81°; C5-O6-C7-C8 -75°; C10-C11-N12-N13 73°; hydrogen bond N13-H···O15 2.26 Å,2.94

## COC(=O)[C@H](O[C@H]1CCCN1)[C@H]1CC[C@H]2OCC[C@H]12

conformer,shape,relative energy (kcal/mol)
1,C1-O2-C3-O4 2°; O2-C3-C5-O6 31°; C3-C5-O6-C7 79°; C5-O6-C7-C8 -166°; C3-C5-C12-C13 -65°,0.00
2,C1-O2-C3-O4 2°; O2-C3-C5-O6 -148°; C3-C5-O6-C7 61°; C5-O6-C7-C8 138°; C3-C5-C12-C13 -176°; hydrogen bond N11-H···O4 2.24 Å,0.76
3,C1-O2-C3-O4 2°; O2-C3-C5-O6 -147°; C3-C5-O6-C7 69°; C5-O6-C7-C8 83°; C3-C5-C12-C13 -177°,0.78
4,C1-O2-C3-O4 -1°; O2-C3-C5-O6 5°; C3-C5-O6-C7 83°; C5-O6-C7-C8 83°; C3-C5-C12-C13 66°,1.00
5,C1-O2-C3-O4 -2°; O2-C3-C5-O6 -142°; C3-C5-O6-C7 78°; C5-O6-C7-C8 176°; C3-C5-C12-C13 -176°,2.11

## COC(=O)[C@H](O[C@@H]1CCCN1)[C@H]1CC[C@H]2OCC[C@@H]12

conformer,shape,relative energy (kcal/mol)
1,C1-O2-C3-O4 2°; O2-C3-C5-O6 -155°; C3-C5-O6-C7 67°; C5-O6-C7-C8 173°; C3-C5-C12-C13 173°,0.00
2,C1-O2-C3-O4 -3°; O2-C3-C5-O6 -135°; C3-C5-O6-C7 75°; C5-O6-C7-C8 66°; C3-C5-C12-C13 179°,0.38
3,C1-O2-C3-O4 0°; O2-C3-C5-O6 35°; C3-C5-O6-C7 71°; C5-O6-C7-C8 -168°; C3-C5-C12-C13 -178°,3.15
4,C1-O2-C3-O4 2°; O2-C3-C5-O6 -167°; C3-C5-O6-C7 98°; C5-O6-C7-C8 -73°; C3-C5-C12-C13 -63°,3.18
5,C1-O2-C3-O4 1°; O2-C3-C5-O6 -172°; C3-C5-O6-C7 76°; C5-O6-C7-C8 -167°; C3-C5-C12-C13 74°,3.70

## COC(=O)[C@H](OCc1nccc(C)n1)C(F)(F)F

conformer,shape,relative energy (kcal/mol)
1,C1-O2-C3-O4 3°; O2-C3-C5-O6 -166°; C3-C5-O6-C7 72°; C5-O6-C7-C8 81°; O6-C7-C8-N9 -72°,0.00
2,C1-O2-C3-O4 1°; O2-C3-C5-O6 15°; C3-C5-O6-C7 92°; C5-O6-C7-C8 -69°; O6-C7-C8-N9 81°,0.29
3,C1-O2-C3-O4 2°; O2-C3-C5-O6 -167°; C3-C5-O6-C7 69°; C5-O6-C7-C8 73°; O6-C7-C8-N9 -81°,0.36
4,C1-O2-C3-O4 2°; O2-C3-C5-O6 -164°; C3-C5-O6-C7 67°; C5-O6-C7-C8 68°; O6-C7-C8-N9 -86°,0.43
5,C1-O2-C3-O4 0°; O2-C3-C5-O6 23°; C3-C5-O6-C7 69°; C5-O6-C7-C8 70°; O6-C7-C8-N9 94°,1.10

## COC(=O)[C@H](Oc1cc(Br)nnn1)c1cnc(NC(C)=O)cn1

conformer,shape,relative energy (kcal/mol)
1,C1-O2-C3-O4 2°; O2-C3-C5-O6 -176°; C3-C5-O6-C7 69°; C5-O6-C7-C8 -171°; C3-C5-C14-C15 -144°,0.00
2,C1-O2-C3-O4 1°; O2-C3-C5-O6 9°; C3-C5-O6-C7 69°; C5-O6-C7-C8 -176°; C3-C5-C14-C15 -134°,0.74
3,C1-O2-C3-O4 2°; O2-C3-C5-O6 178°; C3-C5-O6-C7 160°; C5-O6-C7-C8 177°; C3-C5-C14-C15 -135°,0.83
4,C1-O2-C3-O4 2°; O2-C3-C5-O6 177°; C3-C5-O6-C7 161°; C5-O6-C7-C8 176°; C3-C5-C14-C15 -132°,0.84
5,C1-O2-C3-O4 -6°; O2-C3-C5-O6 -28°; C3-C5-O6-C7 -58°; C5-O6-C7-C8 -176°; C3-C5-C14-C15 30°,1.16